# Electron affinities of radicals, computed (isolated molecules, 298.15 K, ±2 kJ/mol)

radical                              anion                                 electron affinity (kJ/mol)
NCc1cccc2c1[N]C=C2                   NCc1cccc2cc[n-]c12                    253.8
CP(C)C([O])(C#N)Cc1ccc(C(F)(F)F)cc1  CP(C)C([O-])(C#N)Cc1ccc(C(F)(F)F)cc1  299.4